**Bond dissociation enthalpies (calculated, isolated molecules, 298.15 K, ±0.6 kcal/mol)**

**CN(C)c1ccc2ccc(C(C)(C)C)nc2c1**

bond	radicals formed	bond dissociation enthalpy (kcal/mol)
C-H	CN(C)c1[c]c2nc(C(C)(C)C)ccc2cc1 + [H] (hydrogen atom)	114.1
C-H	CN(C)c1c[c]c2ccc(C(C)(C)C)nc2c1 + [H] (hydrogen atom)	112.5
C-H	CN(C)c1ccc2[c]cc(C(C)(C)C)nc2c1 + [H] (hydrogen atom)	111.8
C-H	CN(C)c1ccc2c[c]c(C(C)(C)C)nc2c1 + [H] (hydrogen atom)	111.8
C-H	CN(C)c1[c]cc2ccc(C(C)(C)C)nc2c1 + [H] (hydrogen atom)	111.1
C-H	[CH2]C(C)(C)c1ccc2ccc(N(C)C)cc2n1 + [H] (hydrogen atom)	102.1
C-N	C[N]C + CC(C)(C)c1ccc2cc[c]cc2n1	95.4
C-C	CN(C)c1ccc2cc[c]nc2c1 + C[C](C)C (tert-butyl radical)	94.4
C-H	[CH2]N(C)c1ccc2ccc(C(C)(C)C)nc2c1 + [H] (hydrogen atom)	90.5
C-C	C[C](C)c1ccc2ccc(N(C)C)cc2n1 + [CH3] (methyl radical)	75.4
C-N	[CH3] (methyl radical) + C[N]c1ccc2ccc(C(C)(C)C)nc2c1	69.7

**CN(C)c1ccc2ccc(C(F)(F)F)cc2n1**

bond	radicals formed	bond dissociation enthalpy (kcal/mol)
C-F	CN(C)c1ccc2ccc([C](F)F)cc2n1 + [F] (fluorine atom)	118.7
C-H	CN(C)c1ccc2ccc(C(F)(F)F)[c]c2n1 + [H] (hydrogen atom)	116.1
C-H	CN(C)c1ccc2c[c]c(C(F)(F)F)cc2n1 + [H] (hydrogen atom)	114.7
C-H	CN(C)c1ccc2[c]cc(C(F)(F)F)cc2n1 + [H] (hydrogen atom)	113.1
C-H	CN(C)c1c[c]c2ccc(C(F)(F)F)cc2n1 + [H] (hydrogen atom)	112.5
C-C	CN(C)c1ccc2cc[c]cc2n1 + F[C](F)F	110.8
C-H	CN(C)c1[c]cc2ccc(C(F)(F)F)cc2n1 + [H] (hydrogen atom)	110.6
C-N	C[N]C + FC(F)(F)c1ccc2cc[c]nc2c1	97.1
C-H	[CH2]N(C)c1ccc2ccc(C(F)(F)F)cc2n1 + [H] (hydrogen atom)	90.5
C-N	[CH3] (methyl radical) + C[N]c1ccc2ccc(C(F)(F)F)cc2n1	75.5

**CN(C)c1ccc2ccc(C(F)(F)F)nc2c1**

bond	radicals formed	bond dissociation enthalpy (kcal/mol)
C-F	CN(C)c1ccc2ccc([C](F)F)nc2c1 + [F] (fluorine atom)	118.4
C-H	CN(C)c1ccc2c[c]c(C(F)(F)F)nc2c1 + [H] (hydrogen atom)	114.7
C-H	CN(C)c1[c]c2nc(C(F)(F)F)ccc2cc1 + [H] (hydrogen atom)	114.5
C-H	CN(C)c1c[c]c2ccc(C(F)(F)F)nc2c1 + [H] (hydrogen atom)	112.8
C-H	CN(C)c1ccc2[c]cc(C(F)(F)F)nc2c1 + [H] (hydrogen atom)	112.7
C-H	CN(C)c1[c]cc2ccc(C(F)(F)F)nc2c1 + [H] (hydrogen atom)	111.0
C-C	CN(C)c1ccc2cc[c]nc2c1 + F[C](F)F	103.2
C-N	C[N]C + FC(F)(F)c1ccc2cc[c]cc2n1	96.5
C-H	[CH2]N(C)c1ccc2ccc(C(F)(F)F)nc2c1 + [H] (hydrogen atom)	90.4
C-N	[CH3] (methyl radical) + C[N]c1ccc2ccc(C(F)(F)F)nc2c1	70.7

**CN(C)c1ccc2ccc(C(N)=O)cc2n1**

bond	radicals formed	bond dissociation enthalpy (kcal/mol)
C-H	CN(C)c1ccc2[c]cc(C(N)=O)cc2n1 + [H] (hydrogen atom)	112.7
C-H	CN(C)c1ccc2ccc(C(N)=O)[c]c2n1 + [H] (hydrogen atom)	112.6
C-H	CN(C)c1c[c]c2ccc(C(N)=O)cc2n1 + [H] (hydrogen atom)	112.4
C-H	CN(C)c1ccc2c[c]c(C(N)=O)cc2n1 + [H] (hydrogen atom)	112.2
C-H	CN(C)c1[c]cc2ccc(C(N)=O)cc2n1 + [H] (hydrogen atom)	110.6
N-H	CN(C)c1ccc2ccc(C([NH])=O)cc2n1 + [H] (hydrogen atom)	110.6
C-C	CN(C)c1ccc2cc[c]cc2n1 + N[C]=O	100.8
C-N	CN(C)c1ccc2ccc([C]=O)cc2n1 + [NH2] (amino radical)	98.0
C-N	C[N]C + NC(=O)c1ccc2cc[c]nc2c1	96.4
C-H	[CH2]N(C)c1ccc2ccc(C(N)=O)cc2n1 + [H] (hydrogen atom)	90.5
C-N	[CH3] (methyl radical) + C[N]c1ccc2ccc(C(N)=O)cc2n1	74.8

**CN(C)c1ccc2ccc(C=O)nc2c1**

bond	radicals formed	bond dissociation enthalpy (kcal/mol)
C-H	CN(C)c1ccc2c[c]c(C=O)nc2c1 + [H] (hydrogen atom)	115.4
C-H	CN(C)c1[c]c2nc(C=O)ccc2cc1 + [H] (hydrogen atom)	114.2
C-H	CN(C)c1c[c]c2ccc(C=O)nc2c1 + [H] (hydrogen atom)	112.8
C-H	CN(C)c1ccc2[c]cc(C=O)nc2c1 + [H] (hydrogen atom)	112.3
C-H	CN(C)c1[c]cc2ccc(C=O)nc2c1 + [H] (hydrogen atom)	111.0
C-N	C[N]C + O=Cc1ccc2cc[c]cc2n1	96.2
C-H	CN(C)c1ccc2ccc([C]=O)nc2c1 + [H] (hydrogen atom)	93.3
C-C	CN(C)c1ccc2cc[c]nc2c1 + [CH]=O (formyl radical)	93.2
C-H	[CH2]N(C)c1ccc2ccc(C=O)nc2c1 + [H] (hydrogen atom)	90.2
C-N	[CH3] (methyl radical) + C[N]c1ccc2ccc(C=O)nc2c1	70.5

**CN(C)c1ccc2ccc(CN)cc2n1**

bond	radicals formed	bond dissociation enthalpy (kcal/mol)
C-H	CN(C)c1ccc2ccc(CN)[c]c2n1 + [H] (hydrogen atom)	114.5
C-H	CN(C)c1ccc2c[c]c(CN)cc2n1 + [H] (hydrogen atom)	112.9
C-H	CN(C)c1ccc2[c]cc(CN)cc2n1 + [H] (hydrogen atom)	112.3
C-H	CN(C)c1c[c]c2ccc(CN)cc2n1 + [H] (hydrogen atom)	112.1
C-H	CN(C)c1[c]cc2ccc(CN)cc2n1 + [H] (hydrogen atom)	110.5
N-H	CN(C)c1ccc2ccc(C[NH])cc2n1 + [H] (hydrogen atom)	100.4
C-N	C[N]C + NCc1ccc2cc[c]nc2c1	95.5
C-C	CN(C)c1ccc2cc[c]cc2n1 + [CH2]N	95.3
C-H	[CH2]N(C)c1ccc2ccc(CN)cc2n1 + [H] (hydrogen atom)	90.2
C-H	CN(C)c1ccc2ccc([CH]N)cc2n1 + [H] (hydrogen atom)	79.9
C-N	[CH3] (methyl radical) + C[N]c1ccc2ccc(CN)cc2n1	73.9
C-N	[CH2]c1ccc2ccc(N(C)C)nc2c1 + [NH2] (amino radical)	72.7